Bond dissociation enthalpies (computed, gas phase, 298.15 K, machine-learned potential, ±2 kJ/mol):

CC(=O)SCc1ccccc1

bond  radicals formed             bond dissociation enthalpy (kJ/mol)
C-C   [CH3] + O=[C]SCc1ccccc1     351
C-S   C[C]=O + [S]Cc1ccccc1       320
C-S   CC(=O)[S] + [CH2]c1ccccc1   275
C-C   [CH2]SC(C)=O + [c]1ccccc1   407
C-H   [CH2]C(=O)SCc1ccccc1 + [H]  406
C-H   CC(=O)S[CH]c1ccccc1 + [H]   356
C-H   CC(=O)SCc1[c]cccc1 + [H]    471
C-H   CC(=O)SCc1c[c]ccc1 + [H]    471
C-H   CC(=O)SCc1cc[c]cc1 + [H]    472

COC(O)CS(C)=O

bond  radicals formed          bond dissociation enthalpy (kJ/mol)
C-O   [CH3] + CS(=O)CC([O])O   357
C-O   C[O] + CS(=O)C[CH]O      364
C-O   CO[CH]CS(C)=O + [OH]     414
C-C   CO[CH]O + [CH2]S(C)=O    383
C-S   [CH2]C(O)OC + C[S]=O     241
C-S   COC(O)C[S]=O + [CH3]     233
C-H   [CH2]OC(O)CS(C)=O + [H]  408
C-H   CO[C](O)CS(C)=O + [H]    390
O-H   COC([O])CS(C)=O + [H]    451
C-H   COC(O)[CH]S(C)=O + [H]   424
C-H   [CH2]S(=O)CC(O)OC + [H]  426

C=CC(CSc1cnncn1)(P(C)CCC)C(C)(C)c1nnns1

bond  radicals formed                                     bond dissociation enthalpy (kJ/mol)
C-C   [CH]=C + CCCP(C)[C](CSc1cnncn1)C(C)(C)c1nnns1       373
C-C   C=C[C](P(C)CCC)C(C)(C)c1nnns1 + [CH2]Sc1cnncn1      270
C-S   [CH2]C(C=C)(P(C)CCC)C(C)(C)c1nnns1 + [S]c1cnncn1    300
C-S   C=CC(C[S])(P(C)CCC)C(C)(C)c1nnns1 + [c]1cnncn1      352
C-P   C=C[C](CSc1cnncn1)C(C)(C)c1nnns1 + CCC[P]C          210
C-P   C=CC(CSc1cnncn1)([P]CCC)C(C)(C)c1nnns1 + [CH3]      307
C-P   C=CC(CSc1cnncn1)([P]C)C(C)(C)c1nnns1 + [CH2]CC      293
C-C   [CH2]P(C)C(C=C)(CSc1cnncn1)C(C)(C)c1nnns1 + [CH2]C  338
C-C   [CH2]CP(C)C(C=C)(CSc1cnncn1)C(C)(C)c1nnns1 + [CH3]  368
C-C   C=C[C](CSc1cnncn1)P(C)CCC + C[C](C)c1nnns1          201
C-C   C=CC(CSc1cnncn1)([C](C)c1nnns1)P(C)CCC + [CH3]      296
C-C   C=CC(CSc1cnncn1)([C](C)C)P(C)CCC + [c]1nnns1        418
C-H   [CH]=CC(CSc1cnncn1)(P(C)CCC)C(C)(C)c1nnns1 + [H]    461
C-H   C=[C]C(CSc1cnncn1)(P(C)CCC)C(C)(C)c1nnns1 + [H]     442
C-H   C=CC([CH]Sc1cnncn1)(P(C)CCC)C(C)(C)c1nnns1 + [H]    372
C-H   C=CC(CSc1[c]nncn1)(P(C)CCC)C(C)(C)c1nnns1 + [H]     452
C-H   C=CC(CSc1cnn[c]n1)(P(C)CCC)C(C)(C)c1nnns1 + [H]     460
C-H   [CH2]P(CCC)C(C=C)(CSc1cnncn1)C(C)(C)c1nnns1 + [H]   410
C-H   C=CC(CSc1cnncn1)(P(C)[CH]CC)C(C)(C)c1nnns1 + [H]    389
C-H   C=CC(CSc1cnncn1)(P(C)C[CH]C)C(C)(C)c1nnns1 + [H]    405
C-H   [CH2]CCP(C)C(C=C)(CSc1cnncn1)C(C)(C)c1nnns1 + [H]   425
C-H   [CH2]C(C)(c1nnns1)C(C=C)(CSc1cnncn1)P(C)CCC + [H]   434

N#CCCCCCC(F)(F)F

bond  radicals formed              bond dissociation enthalpy (kJ/mol)
C-C   [C]#N + [CH2]CCCCC(F)(F)F    507
C-C   [CH2]C#N + [CH2]CCCC(F)(F)F  348
C-C   [CH2]CC#N + [CH2]CCC(F)(F)F  379
C-C   [CH2]CCC#N + [CH2]CC(F)(F)F  377
C-C   [CH2]CCCC#N + [CH2]C(F)(F)F  388
C-C   [CH2]CCCCC#N + F[C](F)F      425
C-F   N#CCCCCC[C](F)F + [F]        535
C-H   N#C[CH]CCCCC(F)(F)F + [H]    389
C-H   N#CC[CH]CCCC(F)(F)F + [H]    420
C-H   N#CCC[CH]CCC(F)(F)F + [H]    418
C-H   N#CCCC[CH]CC(F)(F)F + [H]    415
C-H   N#CCCCC[CH]C(F)(F)F + [H]    426